# Calculated effects of one substituent (gas phase, 298.15 K, ±0.6 kcal/mol)

## Addition of hydrogen cyanide to the carbonyl group with C#N

substituent,molecule,product,reaction enthalpy (kcal/mol)
methoxycarbonyl,CCCC(=O)CC(=O)OC,CCCC(O)(C#N)CC(=O)OC,-14.3
mercapto,CCCC(=O)CS,CCCC(O)(C#N)CS,-12.2
isopropenyl,C=C(C)CC(=O)CCC,C=C(C)CC(O)(C#N)CCC,-12.0
methyl,CCCC(=O)CC,CCCC(O)(C#N)CC,-10.3
isopropyl,CCCC(=O)CC(C)C,CCCC(O)(C#N)CC(C)C,-8.8

## Bond dissociation enthalpy

substituent,molecule,product,bond dissociation enthalpy (kcal/mol)
aminomethyl,NCCNc1cccc(C(F)(F)F)c1,NCCNc1cc[c]c(C(F)(F)F)c1 + [H],114.9
dimethylamino,CN(C)CNc1cccc(C(F)(F)F)c1,CN(C)CNc1cc[c]c(C(F)(F)F)c1 + [H],115.0
acetyl,CC(=O)CNc1cccc(C(F)(F)F)c1,CC(=O)CNc1cc[c]c(C(F)(F)F)c1 + [H],115.2
amino,NCNc1cccc(C(F)(F)F)c1,NCNc1cc[c]c(C(F)(F)F)c1 + [H],115.3
acetamido,CC(=O)NCNc1cccc(C(F)(F)F)c1,CC(=O)NCNc1cc[c]c(C(F)(F)F)c1 + [H],115.3

## Diels-Alder reaction with 1,3-butadiene with C=CC=C

substituent,molecule,product,reaction enthalpy (kcal/mol)
4-cyanophenyl,C=C(O)Cc1ccc(C#N)cc1,N#Cc1ccc(CC2(O)CC=CCC2)cc1,-38.5
4-chlorophenyl,C=C(O)Cc1ccc(Cl)cc1,OC1(Cc2ccc(Cl)cc2)CC=CCC1,-38.2
amino,C=C(O)CN,NCC1(O)CC=CCC1,-37.3
2-hydroxyethyl,C=C(O)CCCO,OCCCC1(O)CC=CCC1,-35.9
isopropyl,C=C(O)CC(C)C,CC(C)CC1(O)CC=CCC1,-35.2